# Reaction thermochemistry (computed, isolated molecules, 298.15 K, ±0.04 eV)

| reaction | reaction enthalpy (eV) | ΔG (eV) | log10 K |
| --- | --- | --- | --- |
| CN(C)c1cc(C(=O)CC=O)ccc1Cl + Cl = CN(C)c1cccc(C(=O)CC=O)c1 + ClCl | 1.175 | 1.121 | -18.9 |
| CN(C)c1cc(C(=O)CC=O)ccc1[N+](=O)[O-] + O = CN(C)c1cccc(C(=O)CC=O)c1 + O[N+](=O)[O-] | 0.973 | 0.901 | -15.2 |
| C=O + CCC(=O)c1cccc(N(C)C)c1 = CN(C)c1cccc(C(=O)CC=O)c1 + C | -0.376 | -0.324 | 5.5 |
| CN(C)c1cccc(C(=O)CC(O)O)c1 = CN(C)c1cccc(C(=O)CC=O)c1 + O | 0.421 | -0.108 | 1.8 |
| CC(=O)c1cccc(N(C)C)c1 + CCN = CN(C)c1cccc(C(=O)CCN)c1 + C | -0.170 | -0.052 | 0.9 |
| CN=C(CCN)c1cccc(N(C)C)c1 + O = CN(C)c1cccc(C(=O)CCN)c1 + CN | -0.062 | -0.118 | 2.0 |
| CN(C)c1cc(Cl)cc(C(=O)CCN)c1 + Cl = CN(C)c1cccc(C(=O)CCN)c1 + ClCl | 1.285 | 1.267 | -21.4 |
| CN(C)c1cccc(C(=O)CC(N)Cl)c1 + Cl = CN(C)c1cccc(C(=O)CCN)c1 + ClCl | 1.490 | 1.443 | -24.4 |
| CN(C)c1cc(C(=O)CCO)cc([N+](=O)[O-])c1 + O = CN(C)c1cccc(C(=O)CCO)c1 + O[N+](=O)[O-] | 1.334 | 1.279 | -21.6 |
| CN(C)c1ccc(Cl)c(C(=O)CCO)c1 + Cl = CN(C)c1cccc(C(=O)CCO)c1 + ClCl | 1.074 | 1.048 | -17.7 |
| COC(O)(CCO)c1cccc(N(C)C)c1 = CN(C)c1cccc(C(=O)CCO)c1 + CO | 0.289 | -0.292 | 4.9 |
| CN(C)c1cccc(C(O)(C#N)CCO)c1 = CN(C)c1cccc(C(=O)CCO)c1 + C#N | 0.354 | -0.144 | 2.4 |